Conformers (computed, gas phase, atoms numbered as in the SMILES, hydrogens last, ±0.1 kcal/mol)

COC(=O)[C@@H](CO)Cc1ccc(C#N)cc1:

conformer: shape, ΔE (kcal/mol)
1: C1-O2-C3-O4 -1°; O2-C3-C5-C6 158°; C3-C5-C6-O7 67°; C5-C6-O7-H23 -63°; C3-C5-C8-C9 176°; hydrogen bond O7-H···O4 2.12 Å, 0.00
2: C1-O2-C3-O4 -2°; O2-C3-C5-C6 133°; C3-C5-C6-O7 66°; C5-C6-O7-H23 -53°; C3-C5-C8-C9 55°; hydrogen bond O7-H···O4 2.06 Å, 0.62
3: C1-O2-C3-O4 0°; O2-C3-C5-C6 179°; C3-C5-C6-O7 -62°; C5-C6-O7-H23 70°; C3-C5-C8-C9 -61°; hydrogen bond O7-H···O4 2.17 Å, 1.33
4: C1-O2-C3-O4 0°; O2-C3-C5-C6 173°; C3-C5-C6-O7 -59°; C5-C6-O7-H23 69°; C3-C5-C8-C9 174°; hydrogen bond O7-H···O4 2.17 Å, 1.56
5: C1-O2-C3-O4 -1°; O2-C3-C5-C6 177°; C3-C5-C6-O7 -179°; C5-C6-O7-H23 172°; C3-C5-C8-C9 -61°, 2.28

COC(=O)[C@@H](CO)Cc1cccs1:

1: C1-O2-C3-O4 -1°; O2-C3-C5-C6 158°; C3-C5-C6-O7 67°; C5-C6-O7-H20 -63°; C3-C5-C8-C9 176°; hydrogen bond O7-H···O4 2.12 Å, 0.00
2: C1-O2-C3-O4 -4°; O2-C3-C5-C6 134°; C3-C5-C6-O7 65°; C5-C6-O7-H20 -51°; C3-C5-C8-C9 54°; hydrogen bond O7-H···O4 2.05 Å, 0.35
3: C1-O2-C3-O4 -1°; O2-C3-C5-C6 161°; C3-C5-C6-O7 66°; C5-C6-O7-H20 -63°; C3-C5-C8-C9 175°; hydrogen bond O7-H···O4 2.12 Å, 0.73
4: C1-O2-C3-O4 -3°; O2-C3-C5-C6 135°; C3-C5-C6-O7 66°; C5-C6-O7-H20 -52°; C3-C5-C8-C9 58°; hydrogen bond O7-H···O4 2.05 Å, 0.79
5: C1-O2-C3-O4 0°; O2-C3-C5-C6 -44°; C3-C5-C6-O7 74°; C5-C6-O7-H20 -58°; C3-C5-C8-C9 174°, 2.13

COC(=O)C[C@@H](C=O)CO:

1: C1-O2-C3-O4 0°; O2-C3-C5-C6 165°; C3-C5-C6-C7 161°; C5-C6-C7-O8 123°; C5-C6-C9-O10 -60°; hydrogen bond O10-H···O8 2.22 Å, 0.00
2: C1-O2-C3-O4 0°; O2-C3-C5-C6 180°; C3-C5-C6-C7 68°; C5-C6-C7-O8 119°; C5-C6-C9-O10 -58°; hydrogen bond O10-H···O8 2.18 Å, 0.50

COC(=O)C[C@@H](CO)CC(=O)O:

1: C1-O2-C3-O4 -2°; O2-C3-C5-C6 -100°; C3-C5-C6-C7 -73°; C5-C6-C7-O8 75°; C6-C7-O8-H21 -66°; hydrogen bond O8-H···O4 1.97 Å, 0.00
2: C1-O2-C3-O4 -1°; O2-C3-C5-C6 -109°; C3-C5-C6-C7 -72°; C5-C6-C7-O8 77°; C6-C7-O8-H21 -66°; hydrogen bond O8-H···O4 1.94 Å, 0.50
3: C1-O2-C3-O4 -1°; O2-C3-C5-C6 -180°; C3-C5-C6-C7 82°; C5-C6-C7-O8 -48°; C6-C7-O8-H21 -40°; hydrogen bond O8-H···O4 2.07 Å, 0.66
4: C1-O2-C3-O4 -1°; O2-C3-C5-C6 173°; C3-C5-C6-C7 168°; C5-C6-C7-O8 -62°; C6-C7-O8-H21 -74°, 1.20